## Car of single atoms of H and O, H12O13, calculated

Start (Å):
O (-3.38, 0.07, -0.04); O (-1.26, -0.06, 0.02); H (-0.36, -0.02, 0.05); O (0.66, 0.03, -0.06); H (1.52, -0.04, -0.09); O (2.46, -0.02, 0.00); H (3.34, 0.08, -0.01); O (3.30, 1.22, -0.05); H (2.48, 1.28, -0.03); O (1.53, 1.44, 0.01); H (1.15, 2.27, 0.04); O (0.38, 2.63, 0.05); H (-0.66, 2.72, -0.07); O (-1.43, 2.51, -0.06); H (-1.87, 1.46, -0.00); O (-2.76, 1.28, 0.10); H (-3.43, 0.98, -0.04); O (-1.06, -1.08, 0.07); H (-3.05, -1.08, 0.05); O (-2.46, -1.89, 0.03); H (-1.63, -1.69, -0.05); O (2.92, -1.08, 0.01); H (1.07, -1.01, -0.04); O (1.60, -1.71, 0.02); H (2.41, -1.78, 0.13)

Relaxed: H2O2, H3O, 2 HO2, H2O (water), O2 (oxygen) and 3 HO
Energy released: 74.3 eV, ±2%

Relaxed positions (Å):
O -2.63 -0.34 -1.05
O -0.77 0.65 2.59
H 0.76 -0.00 -0.21
O 0.39 1.40 -0.43
H 0.36 1.76 -1.32
O 3.77 -1.20 -1.95
H 3.67 -0.37 -1.37
O 3.52 0.88 -0.45
H 2.65 1.42 -0.17
O 1.49 2.14 0.19
H 0.61 2.99 1.23
O -0.12 3.46 1.75
H -1.41 2.97 0.68
O -2.02 2.63 -0.02
H -2.67 1.04 0.25
O -3.00 0.12 0.28
H -3.49 -0.32 -1.50
O -0.85 -0.52 2.86
H -1.79 -1.75 -0.33
O -1.14 -2.30 0.15
H -1.47 -2.34 1.05
O 2.73 -1.95 -1.66
H 0.18 -1.54 0.07
O 1.02 -0.97 0.03
H 1.69 -1.33 -0.61

Heated to 2200 K, 1.5 ps at each temperature: 3 H2O2, 2 H2O, HO2, O2 (oxygen) and HO

---

## Stick-man of single atoms of Br and K, K6Br12

Start (Å):
Br 1.53 2.67 -0.02
Br -1.33 2.55 -0.05
Br -3.09 -0.01 -0.00
K -1.53 -2.56 0.05
K 1.40 -2.55 -0.03
Br 0.02 -5.92 0.05
Br 0.07 -9.02 0.15
Br 0.05 -11.96 0.03
Br -6.97 -2.47 -0.11
Br -4.25 -3.75 0.04
K 3.97 -4.73 -0.06
Br 7.10 -4.13 0.13
Br -4.86 -19.90 0.00
Br -3.61 -17.72 -0.04
K -2.22 -15.36 0.01
K 2.07 -15.46 -0.02
Br 3.57 -17.70 0.01
K 5.06 -19.86 0.12

Relaxed: K6Br12
Energy released: 1216 kJ/mol, ±2%

Relaxed positions (Å):
Br (0.48, -1.47, 2.22); Br (-1.24, -2.57, 0.73); Br (-2.99, -3.82, -0.69); K (-1.96, -5.53, 1.71); K (2.22, -3.55, 0.55); Br (0.64, -6.33, 0.22); Br (0.91, -10.34, 1.63); Br (2.46, -10.27, -0.71); Br (-3.91, -8.25, 1.87); Br (-1.75, -9.15, 1.77); K (3.23, -7.78, 1.33); Br (4.66, -5.15, 1.39); Br (-2.35, -11.28, -1.38); Br (-0.42, -11.37, -3.45); K (-0.33, -8.72, -1.49); K (0.48, -12.92, -0.52); Br (-0.72, -15.49, -1.56); K (-2.47, -13.88, -3.33)

Heated to 2200 K, 1.5 ps at each temperature: K4Br6, K2Br2 and 2 Br2

---

## Wheel of single atoms of C, H and S, C9H8S9

Start (Å):
S (4.35, -0.04, -0.07); C (3.18, 2.65, -0.07); S (2.20, 3.75, 0.06); H (0.76, 4.09, -0.01); C (-0.73, 4.23, -0.13); S (-2.30, 3.82, -0.05); H (-3.14, 2.64, -0.01); C (-4.02, 1.50, -0.04); S (-4.35, -0.04, 0.06); H (-3.98, -1.49, 0.01); C (-3.21, -2.70, -0.00); S (-2.16, -3.81, -0.06); H (-0.80, -4.18, -0.02); C (0.86, -4.10, 0.05); S (2.13, -3.78, 0.09); H (3.33, -2.75, -0.02); C (3.87, -1.42, 0.09); S (-2.91, 0.04, 0.06); H (-1.44, 0.05, -0.06); C (0.05, 0.08, 0.14); S (1.57, 0.04, -0.01); H (2.94, -0.02, -0.11); C (-0.04, -2.93, -0.05); S (-0.01, -1.40, -0.01); H (0.02, 1.35, -0.01); C (-0.12, 2.90, -0.01)

Relaxed: C3H3S3, C3H2S3, CH2S, CHS and CS
Energy released: 1137 kcal/mol, ±2%

Heated to 2200 K, 1.5 ps at each temperature: C4H5S4, C3H2S3, CHS and CS